**Tautomers, computed (isolated molecules, 298.15 K, ±0.02 eV)**

tautomer A: tautomer B, ΔH (A to B) (eV), ΔG (A to B) (eV)
COC(=CC(=N)O)NCCCl: COC(CC(N)=O)=NCCCl, -0.744, -0.771
COC(CC(=N)O)=NCCCl: COC(CC(N)=O)=NCCCl, -0.545, -0.557
COC(=CC(N)=O)NCCCl: COC(CC(N)=O)=NCCCl, -0.087, -0.097
COC(C=C(N)O)=NCCCl: COC(CC(N)=O)=NCCCl, -0.567, -0.567
COC(=CC(N)=O)NCOC(F)(F)F: COC(CC(N)=O)=NCOC(F)(F)F, 0.082, 0.063
COC(=CC(=N)O)NCOC(F)(F)F: COC(CC(N)=O)=NCOC(F)(F)F, -0.759, -0.784
COC(CC(=N)O)=NCOC(F)(F)F: COC(CC(N)=O)=NCOC(F)(F)F, -0.565, -0.579
COC(C=C(N)O)=NCOC(F)(F)F: COC(CC(N)=O)=NCOC(F)(F)F, -0.515, -0.537
COC(CC=C(O)O)=NCF: COC(CCC(=O)O)=NCF, -1.035, -1.065
COC(CCF)=NCC=C(O)O: COC(CCF)=NCCC(=O)O, -0.902, -0.921